Enthalpies of homolysis, computed (isolated molecules, 298.15 K, ±0.02 eV):

**CSC1C=CC=CC1=O**

bond	radicals formed	enthalpy of homolysis (eV)
C-S	C[S] + O=C1[CH]C=CC=C1	1.834
C-H	CS[C]1C=CC=CC1=O + hydrogen atom, [H]	2.854
C-S	methyl radical, [CH3] + O=C1C=CC=CC1[S]	3.273
C-H	[CH2]SC1C=CC=CC1=O + hydrogen atom, [H]	4.121
C-H	CSC1C=C[C]=CC1=O + hydrogen atom, [H]	4.795
C-H	CSC1[C]=CC=CC1=O + hydrogen atom, [H]	4.830
C-H	CSC1C=[C]C=CC1=O + hydrogen atom, [H]	4.882
C-H	CSC1C=CC=[C]C1=O + hydrogen atom, [H]	4.937

**Clc1cccc(C=CCc2ccccc2)c1**

bond	radicals formed	enthalpy of homolysis (eV)
C-H	Clc1cccc(C=C[CH]c2ccccc2)c1 + hydrogen atom, [H]	3.393
C-C	[CH2]C=Cc1cccc(Cl)c1 + phenyl radical, [c]1ccccc1	3.642
C-C	[CH]=Cc1cccc(Cl)c1 + benzyl radical, [CH2]c1ccccc1	3.876
C-Cl	chlorine atom, [Cl] + [c]1cccc(C=CCc2ccccc2)c1	4.204
C-H	Clc1cccc([C]=CCc2ccccc2)c1 + hydrogen atom, [H]	4.468
C-H	Clc1cccc(C=[C]Cc2ccccc2)c1 + hydrogen atom, [H]	4.677
C-H	Clc1cccc(C=CCc2c[c]ccc2)c1 + hydrogen atom, [H]	4.880
C-H	Clc1cc[c]c(C=CCc2ccccc2)c1 + hydrogen atom, [H]	4.885
C-H	Clc1cccc(C=CCc2[c]cccc2)c1 + hydrogen atom, [H]	4.888
C-H	Clc1c[c]cc(C=CCc2ccccc2)c1 + hydrogen atom, [H]	4.891
C-H	Clc1cccc(C=CCc2cc[c]cc2)c1 + hydrogen atom, [H]	4.895
C-H	Clc1[c]c(C=CCc2ccccc2)ccc1 + hydrogen atom, [H]	4.929
C-H	Clc1[c]ccc(C=CCc2ccccc2)c1 + hydrogen atom, [H]	4.977
C-C	Clc1c[c]ccc1 + [CH]=CCc1ccccc1	5.094

**CS(=O)(=O)c1ccc(C(=O)O)o1**

bond	radicals formed	enthalpy of homolysis (eV)
C-S	methyl radical, [CH3] + O=C(O)c1ccc([S](=O)=O)o1	3.202
C-S	C[S](=O)=O + O=C(O)c1cc[c]o1	3.677
C-H	[CH2]S(=O)(=O)c1ccc(C(=O)O)o1 + hydrogen atom, [H]	4.525
C-O	CS(=O)(=O)c1ccc([C]=O)o1 + hydroxyl radical, [OH]	4.737
O-H	CS(=O)(=O)c1ccc(C([O])=O)o1 + hydrogen atom, [H]	4.835
C-C	CS(=O)(=O)c1cc[c]o1 + O=[C]O	4.839
C-H	CS(=O)(=O)c1c[c]c(C(=O)O)o1 + hydrogen atom, [H]	5.259
C-H	CS(=O)(=O)c1[c]cc(C(=O)O)o1 + hydrogen atom, [H]	5.297